Relaxed molecules, computed positions (pm). Atoms in no particular order

atom x y z
H1 -213.4 -223.2 278.2
C2 -159.3 -31.8 -54.0
C3 -197.4 -170.1 185.6
H4 263.8 45.3 -270.6
H5 -142.1 21.3 -146.4
H6 109.1 252.6 -51.2
H7 -373.4 -19.7 -63.3
C8 -439.8 -147.3 160.8
N9 112.5 16.3 -131.5
C10 -287.5 -54.7 -7.7
C11 252.4 37.3 -162.5
C12 -69.1 -146.9 138.0
H13 403.3 193.4 -132.4
H14 16.3 -182.4 194.1
O15 284.5 175.8 41.4
H16 251.2 369.5 -39.8
C17 88.2 -53.9 -28.4
H18 168.3 -99.5 30.7
C19 216.1 267.3 -45.4
H20 315.0 -45.6 -127.4
C21 304.2 164.3 -99.3
C22 -49.1 -77.8 18.6
N23 -547.1 -166.2 200.0
C24 -306.8 -123.9 112.4

Bonds of each atom but hydrogen, with their lengths:
C2: H5 108.0, C10 138.2, C22 139.8
C3: H1 107.9, C12 138.8, C24 139.5
C8: N23 115.8, C24 143.5
N9: C11 144.8, C17 127.1
C10: C2 138.2, H7 108.1, C24 139.9
C11: H4 109.0, N9 144.8, H20 109.7, C21 151.0
C12: C3 138.8, H14 108.2, C22 139.4
O15: C19 143.5, C21 142.5
C17: N9 127.1, H18 109.5, C22 147.1
C19: H6 108.2, O15 143.5, H16 108.2, C21 145.9
C21: C11 151.0, H13 108.5, O15 142.5, C19 145.9
C22: C2 139.8, C12 139.4, C17 147.1
N23: C8 115.8
C24: C3 139.5, C8 143.5, C10 139.9

Double bond: N9=C17
Triple bond: C8#N23
Aromatic bonds: C2:C10, C2:C22, C3:C12, C3:C24, C10:C24, C12:C22

SMILES: N#Cc1ccc(/C=N/C[C@H]2CO2)cc1

Atoms in the order of the SMILES: N23, C8, C24, C3, C12, C22, C17, N9, C11, C21, C19, O15, C2, C10

atom x y z
H1 -380.3 96.2 -135.6
H2 -98.4 -159.6 -332.6
C3 -58.9 -59.5 -314.6
O4 -62.1 -123.5 202.1
H5 444.5 44.2 220.8
H6 48.1 -68.8 -295.1
H7 -71.6 -1.8 -406.4
N8 163.7 -87.4 265.7
H9 36.7 179.0 -108.6
C10 -326.5 44.5 -215.1
C11 -71.6 -44.4 90.8
C12 375.3 -19.8 166.4
H13 4.8 -132.8 390.0
C14 25.5 -73.8 301.3
H15 -375.2 -51.8 -231.1
H16 6.9 31.7 320.3
H17 -27.4 54.2 102.1
C18 -68.5 188.5 -135.8
H19 203.3 -179.6 264.2
Si20 -146.2 22.3 -170.8
O21 189.0 126.6 195.2
H22 -170.2 -187.4 -20.9
H23 385.5 2.5 60.5
H24 -337.2 102.9 -306.7
H25 -119.3 240.1 -54.2
C26 -131.3 -85.9 -21.1
H27 401.1 -123.9 184.2
H28 -74.6 252.3 -224.2
C29 234.9 14.8 209.0

Bonds of each atom but hydrogen, with their lengths:
C3: H2 109.1, H6 109.2, H7 109.2, Si20 187.1
O4: C11 136.9, C14 141.4
N8: C14 143.4, H19 100.4, C29 136.9
C10: H1 109.0, H15 109.1, Si20 187.0, H24 109.2
C11: O4 136.9, H17 108.6, C26 133.4
C12: H5 108.8, H23 108.7, H27 108.7, C29 150.7
C14: O4 141.4, N8 143.4, H13 108.5, H16 108.8
C18: H9 109.1, Si20 186.8, H25 109.1, H28 109.2
Si20: C3 187.1, C10 187.0, C18 186.8, C26 185.3
O21: C29 121.6
C26: C11 133.4, Si20 185.3, H22 108.7
C29: N8 136.9, C12 150.7, O21 121.6

Double bonds: C11=C26, O21=C29

SMILES: CC(=O)NCO/C=C/[Si](C)(C)C

Atoms in the order of the SMILES: C12, C29, O21, N8, C14, O4, C11, C26, Si20, C10, C18, C3